Computed forces (±0.009 eV/Å), one bond to hydrogen stretched or pressed. Atoms in the order of the SMILES, hydrogens last

molecule	bond	relaxed length (Å)	length (Å)	force on H, away from its neighbour (eV/Å)	energy above the relaxed shape (eV)
OB(O)N1CCN=N1	O1–H9	0.95	0.87	5.40	0.19